Conformers, calculated (gas phase, atoms numbered as in the SMILES, hydrogens last, ±0.1 kcal/mol)

C=C[C@H](C)S/C=C\c1ccc(N)cc1

conformer: shape | ΔE (kcal/mol)
1: C1-C2-C3-C4 -127°; C2-C3-S5-C6 -65°; C3-S5-C6-C7 -163°; C6-C7-C8-C9 162°; C10-C11-N12-H26 -27° | 0.00
2: C1-C2-C3-C4 -123°; C2-C3-S5-C6 -62°; C3-S5-C6-C7 176°; C6-C7-C8-C9 13°; C10-C11-N12-H26 27° | 0.15
3: C1-C2-C3-C4 6°; C2-C3-S5-C6 62°; C3-S5-C6-C7 159°; C6-C7-C8-C9 19°; C10-C11-N12-H26 -158° | 0.45
4: C1-C2-C3-C4 4°; C2-C3-S5-C6 -161°; C3-S5-C6-C7 -159°; C6-C7-C8-C9 -20°; C10-C11-N12-H26 -26° | 1.26

C=CC(C=C)S/C=C/B(O)O

1: C1-C2-C3-C4 128°; C2-C3-C4-C5 -127°; C2-C3-S6-C7 58°; C3-S6-C7-C8 172°; C7-C8-B9-O10 180° | 0.00
2: C1-C2-C3-C4 -127°; C2-C3-C4-C5 126°; C2-C3-S6-C7 177°; C3-S6-C7-C8 167°; C7-C8-B9-O10 176° | 0.83
3: C1-C2-C3-C4 127°; C2-C3-C4-C5 -126°; C2-C3-S6-C7 58°; C3-S6-C7-C8 171°; C7-C8-B9-O10 180° | 2.76

C=CC(C=C)S/C=C\B(O)O

1: C1-C2-C3-C4 126°; C2-C3-C4-C5 -129°; C2-C3-S6-C7 179°; C3-S6-C7-C8 -142°; C7-C8-B9-O10 9° | 0.00
2: C1-C2-C3-C4 -128°; C2-C3-C4-C5 129°; C2-C3-S6-C7 -60°; C3-S6-C7-C8 -140°; C7-C8-B9-O10 8° | 0.01
3: C1-C2-C3-C4 -129°; C2-C3-C4-C5 126°; C2-C3-S6-C7 -180°; C3-S6-C7-C8 -144°; C7-C8-B9-O10 8° | 0.45
4: C1-C2-C3-C4 117°; C2-C3-C4-C5 137°; C2-C3-S6-C7 -60°; C3-S6-C7-C8 143°; C7-C8-B9-O10 170° | 4.27

C=CC(C=C)S/C=C/Br

1: C1-C2-C3-C4 127°; C2-C3-C4-C5 -131°; C2-C3-S6-C7 180°; C3-S6-C7-C8 -137° | 0.00
2: C1-C2-C3-C4 -126°; C2-C3-C4-C5 6°; C2-C3-S6-C7 -67°; C3-S6-C7-C8 -139° | 0.01
3: C1-C2-C3-C4 -117°; C2-C3-C4-C5 -1°; C2-C3-S6-C7 66°; C3-S6-C7-C8 -135° | 0.20
4: C1-C2-C3-C4 18°; C2-C3-C4-C5 -129°; C2-C3-S6-C7 61°; C3-S6-C7-C8 147° | 0.49

18
C=CC(C=C)S/C=C/Br conformer 1, 0.00 kcal/mol
C 0.964 2.540 1.541
C 0.082 1.545 1.494
C 0.149 0.429 0.498
C 0.113 -0.913 1.153
C 0.978 -1.889 0.882
S -1.315 0.638 -0.599
C -1.088 -0.715 -1.686
C -1.284 -0.573 -2.995
Br -1.217 -2.043 -4.169
H 1.789 2.592 0.843
H 0.883 3.325 2.279
H -0.742 1.510 2.198
H 1.043 0.531 -0.118
H -0.689 -1.071 1.867
H 0.915 -2.849 1.372
H 1.776 -1.745 0.165
H -0.842 -1.675 -1.249
H -1.515 0.364 -3.477

18
C=CC(C=C)S/C=C/Br conformer 2, 0.01 kcal/mol
C -0.563 -2.067 -0.525
C -0.611 -1.081 0.370
C 0.439 -0.031 0.496
C 1.013 0.130 1.874
C 0.727 -0.649 2.915
S -0.260 1.608 0.039
C -0.553 1.331 -1.664
C -0.281 2.271 -2.567
Br -0.737 2.061 -4.381
H 0.276 -2.170 -1.200
H -1.356 -2.796 -0.600
H -1.463 -0.983 1.034
H 1.251 -0.224 -0.209
H 1.715 0.948 1.990
H 1.192 -0.477 3.874
H 0.038 -1.479 2.837
H -1.018 0.393 -1.943
H 0.191 3.214 -2.340

18
C=CC(C=C)S/C=C/Br conformer 3, 0.20 kcal/mol
C 1.448 -2.234 0.439
C 0.635 -1.196 0.259
C 1.110 0.175 -0.095
C 0.825 1.233 0.929
C 0.182 1.032 2.078
S 0.433 0.696 -1.724
C -1.269 0.803 -1.326
C -2.184 0.285 -2.142
Br -4.028 0.526 -1.848
H 2.521 -2.131 0.341
H 1.063 -3.212 0.684
H -0.438 -1.323 0.356
H 2.185 0.149 -0.292
H 1.176 2.226 0.671
H -0.177 0.055 2.366
H 0.015 1.848 2.766
H -1.548 1.353 -0.435
H -1.950 -0.285 -3.027

18
C=CC(C=C)S/C=C/Br conformer 4, 0.49 kcal/mol
C -0.652 2.258 -0.048
C -1.168 1.283 -0.796
C -1.313 -0.146 -0.360
C -1.226 -0.339 1.127
C -0.445 -1.198 1.776
S -0.202 -1.205 -1.350
C 1.354 -0.524 -0.933
C 2.443 -1.287 -0.872
Br 4.151 -0.549 -0.586
H -0.314 2.078 0.963
H -0.559 3.262 -0.435
H -1.484 1.490 -1.812
H -2.294 -0.500 -0.693
H -1.894 0.303 1.693
H 0.239 -1.851 1.255
H -0.483 -1.264 2.854
H 1.401 0.548 -0.785
H 2.444 -2.358 -0.998